## Electron affinities of radicals (computed, isolated molecules, 298.15 K, from a machine-learned potential, ±2 kJ/mol)

radical               anion                  electron affinity (kJ/mol)
[O]c1cccc(OCC2CC2)c1  [O-]c1cccc(OCC2CC2)c1  217.7